Calculated forces (±0.009 eV/Å), one bond to hydrogen stretched or pressed. Atoms in the order of the SMILES, hydrogens last

| molecule | bond | relaxed length (Å) | length (Å) | force on H, away from its neighbour (eV/Å) | energy above the relaxed shape (eV) |
| --- | --- | --- | --- | --- | --- |
| N#CC[C@H](Br)CCC(N)=O | C3–H12 | 1.091 | 1.003 | 3.718 | 0.150 |
| CC(=O)NC(=N)C[SiH3] | C7–H14 | 1.089 | 1.416 | -4.570 | 1.009 |
| FCCC=S | C2–H6 | 1.088 | 1.197 | -2.633 | 0.159 |
| CP(C)CC(=O)SCS | S9–H20 | 1.336 | 1.230 | 3.782 | 0.184 |
| CCCCF | C4–H13 | 1.089 | 0.958 | 6.430 | 0.371 |
| C[Si](C)(C)c1cccc(/C=C\[SiH3])c1 | C11–H27 | 1.087 | 1.303 | -3.999 | 0.533 |